**Calculated geometry (isolated molecules, Å, at the energy minimum)**

15
C5H9Cl
C 0.116 -1.507 0.594
H -0.549 -2.365 0.660
H -0.024 1.793 1.244
H 1.081 -1.841 0.212
C 0.361 0.761 -0.590
H -2.328 -1.401 -0.604
H -0.196 1.429 -1.241
Cl 1.807 0.277 -1.566
H 1.487 0.870 1.249
H -2.096 0.222 -1.458
H 0.279 -1.125 1.602
C -0.470 -0.454 -0.296
C -1.697 -0.549 -0.813
C 0.838 1.499 0.645
H 1.392 2.391 0.362

Structure: C=C(C)[C@@H](C)Cl

19
C6H8F2N2O
C -4.101 0.102 -0.227
O -2.584 1.842 0.415
H -4.455 -0.359 0.694
F 5.114 -0.508 -0.840
H -4.790 0.892 -0.503
H 4.762 -0.817 1.091
H 2.112 0.938 0.479
C 0.685 -0.572 -0.147
H 0.584 -1.588 -0.507
C -0.377 0.227 0.044
H -4.076 -0.658 -1.006
C 2.017 -0.089 0.124
F 4.337 1.026 0.486
C 4.317 -0.316 0.234
C -2.747 0.707 0.026
N 3.035 -0.841 -0.053
H -0.280 1.243 0.402
H -1.869 -1.078 -0.523
N -1.682 -0.149 -0.190

Structure: CC(=O)N/C=C/C=N/C(F)F

31
C15H13NO2
C -1.493 -2.316 1.398
C -1.192 0.335 -1.556
C 2.440 2.375 -0.568
H 0.454 -0.107 0.549
C -2.206 -1.887 0.184
C -1.345 -2.106 -1.031
N 3.688 3.067 -0.227
H 0.911 -3.114 3.386
H -2.551 1.541 -0.299
H -0.299 -2.310 4.386
H -3.098 -2.516 0.093
H 2.126 3.576 -2.306
H -0.503 -4.006 3.948
H -3.353 -0.241 1.111
H -1.073 -3.131 -1.249
O 4.045 3.985 -0.951
C -0.906 -1.118 -1.808
C -0.885 -2.640 2.389
O 4.296 2.684 0.762
C 1.997 1.347 0.253
C 0.095 1.067 -1.214
H 2.572 1.075 1.124
C -2.648 -0.454 0.318
C -2.203 0.528 -0.462
C 0.819 0.697 -0.078
C -0.156 -3.038 3.590
H 0.010 2.397 -2.895
C 0.567 2.104 -2.015
H -0.274 -1.347 -2.658
H -1.579 0.782 -2.476
C 1.745 2.770 -1.698

Structure: CC#C[C@H]1C=C[C@@H](c2ccc([N+](=O)[O-])cc2)C=C1

18
C5H10O2S
O 1.967 1.092 -0.098
H -0.366 1.153 1.294
S -0.347 -1.735 1.211
H 2.267 -0.901 -0.582
C 1.720 -0.299 0.141
C 0.206 -0.499 0.025
H 0.847 2.760 -0.081
H -1.300 1.089 -0.222
H 2.079 -0.536 1.144
H -2.106 -2.182 -0.371
C 0.762 1.733 -0.434
O 0.527 1.703 -1.823
H -2.608 -0.970 0.835
H 1.293 2.091 -2.251
H -2.509 -2.680 1.280
C -2.059 -1.895 0.678
C -0.327 0.919 0.231
H -0.048 -0.844 -0.977

Structure: CS[C@@H]1CO[C@@H](O)C1

31
C12H18S
C -2.219 0.488 -0.098
C -1.208 -0.314 -2.207
H -0.376 -0.823 -2.691
S 1.293 4.118 1.327
H -1.327 0.663 -2.676
H -1.687 -2.154 -0.319
C -0.518 -1.615 1.402
H -0.101 -3.068 2.962
C 0.267 1.872 0.222
H 2.547 4.534 1.132
H -3.081 -0.157 -0.269
C 2.671 0.947 -0.785
C 0.283 0.665 -0.472
C 1.436 2.612 0.417
C 2.646 2.149 -0.085
H -2.113 -0.896 -2.390
H 0.605 -3.466 1.397
H -2.129 0.648 0.975
C -0.788 -1.571 -0.096
H 3.608 0.582 -1.181
H -1.363 -1.190 1.946
H -0.660 2.258 0.621
H 3.557 2.711 0.067
C -0.976 -0.165 -0.698
H -1.122 -3.679 1.663
H 1.560 -0.718 -1.522
C -0.270 -3.037 1.886
H -2.425 1.450 -0.569
H 0.348 -0.991 1.633
H 0.035 -2.069 -0.615
C 1.509 0.214 -0.976

Structure: CCCC(C)(C)c1cccc(S)c1